Calculated conformers (gas phase, atoms numbered as in the SMILES, hydrogens last, ±0.1 kcal/mol)

CC(=O)[C@]1(Cl)[C@H](O)[C@H](CNc2cncc(/C=N\O)c2)[C@H]1C(=O)CCl:

conformer: shape | relative energy (kcal/mol)
1: C1-C2-C4-Cl5 7°; C4-C6-O7-H29 -44°; C6-C8-C9-N10 66°; C8-C9-N10-C11 178°; C9-N10-C11-C12 162°; hydrogen bond O7-H···O3 2.05 Å | 0.00
2: C1-C2-C4-Cl5 69°; C4-C6-O7-H29 -96°; C6-C8-C9-N10 -61°; C8-C9-N10-C11 173°; C9-N10-C11-C12 -16° | 0.23
3: C1-C2-C4-Cl5 -49°; C4-C6-O7-H29 -36°; C6-C8-C9-N10 71°; C8-C9-N10-C11 179°; C9-N10-C11-C12 165°; hydrogen bond O7-H···O3 1.90 Å; hydrogen bond N10-H···O7 2.29 Å | 0.38
4: C1-C2-C4-Cl5 -74°; C4-C6-O7-H29 59°; C6-C8-C9-N10 61°; C8-C9-N10-C11 63°; C9-N10-C11-C12 -158°; hydrogen bond O7-H···O3 2.02 Å | 0.73
5: C1-C2-C4-Cl5 68°; C4-C6-O7-H29 -89°; C6-C8-C9-N10 -61°; C8-C9-N10-C11 163°; C9-N10-C11-C12 -56° | 1.41

CC(=O)[C@]1(Cl)[C@@H](C(=O)CCl)[C@H](CNc2cncc(/C=N\O)c2)[C@H]1O:

1: C1-C2-C4-Cl5 -57°; C4-C6-C7-O8 117°; C6-C7-C9-Cl10 -178°; C6-C11-C12-N13 59°; C11-C12-N13-C14 171°; hydrogen bond N13-H···O8 2.28 Å | 0.00
2: C1-C2-C4-Cl5 -72°; C4-C6-C7-O8 97°; C6-C7-C9-Cl10 -71°; C6-C11-C12-N13 -59°; C11-C12-N13-C14 -99° | 0.43
3: C1-C2-C4-Cl5 -12°; C4-C6-C7-O8 112°; C6-C7-C9-Cl10 -8°; C6-C11-C12-N13 -59°; C11-C12-N13-C14 169°; hydrogen bond N13-H···O3 2.28 Å | 0.62
4: C1-C2-C4-Cl5 -160°; C4-C6-C7-O8 119°; C6-C7-C9-Cl10 -56°; C6-C11-C12-N13 -57°; C11-C12-N13-C14 -98° | 1.53
5: C1-C2-C4-Cl5 -1°; C4-C6-C7-O8 121°; C6-C7-C9-Cl10 -26°; C6-C11-C12-N13 -172°; C11-C12-N13-C14 169° | 2.24

CC(=O)[C@]1(Cl)[C@@H](C(=O)CCl)[C@@H](CNc2cncc(/C=N/O)c2)[C@H]1O:

1: C1-C2-C4-Cl5 -53°; C4-C6-C7-O8 126°; C6-C7-C9-Cl10 -173°; C6-C11-C12-N13 160°; C11-C12-N13-C14 177° | 0.00
2: C1-C2-C4-Cl5 -56°; C4-C6-C7-O8 123°; C6-C7-C9-Cl10 -177°; C6-C11-C12-N13 172°; C11-C12-N13-C14 178°; hydrogen bond N13-H···O24 2.28 Å | 0.69
3: C1-C2-C4-Cl5 -12°; C4-C6-C7-O8 136°; C6-C7-C9-Cl10 -34°; C6-C11-C12-N13 160°; C11-C12-N13-C14 175° | 1.30
4: C1-C2-C4-Cl5 -55°; C4-C6-C7-O8 125°; C6-C7-C9-Cl10 -176°; C6-C11-C12-N13 159°; C11-C12-N13-C14 -168° | 1.52
5: C1-C2-C4-Cl5 74°; C4-C6-C7-O8 -29°; C6-C7-C9-Cl10 34°; C6-C11-C12-N13 168°; C11-C12-N13-C14 175°; hydrogen bond N13-H···O24 2.09 Å | 3.54

CC(=O)[C@]1(Cl)[C@@H](O)[C@H](CNc2cncc(/C=N/O)c2)[C@@H]1C(=O)CCl:

1: C1-C2-C4-Cl5 71°; C4-C6-O7-H29 50°; C6-C8-C9-N10 -169°; C8-C9-N10-C11 -60°; C9-N10-C11-C12 158° | 0.00
2: C1-C2-C4-Cl5 69°; C4-C6-O7-H29 50°; C6-C8-C9-N10 -166°; C8-C9-N10-C11 -58°; C9-N10-C11-C12 -27° | 0.55
3: C1-C2-C4-Cl5 77°; C4-C6-O7-H29 45°; C6-C8-C9-N10 68°; C8-C9-N10-C11 -173°; C9-N10-C11-C12 -18° | 3.10
4: C1-C2-C4-Cl5 70°; C4-C6-O7-H29 -158°; C6-C8-C9-N10 -171°; C8-C9-N10-C11 175°; C9-N10-C11-C12 -165° | 3.93
5: C1-C2-C4-Cl5 -68°; C4-C6-O7-H29 -77°; C6-C8-C9-N10 -148°; C8-C9-N10-C11 -77°; C9-N10-C11-C12 8° | 4.71

CCOc1ccc(C(F)F)c(C)c1:

1: C1-C2-O3-C4 -180°; C2-O3-C4-C5 1°; C6-C7-C8-F9 -115° | 0.00
2: C1-C2-O3-C4 179°; C2-O3-C4-C5 1°; C6-C7-C8-F9 8° | 0.19
3: C1-C2-O3-C4 179°; C2-O3-C4-C5 -180°; C6-C7-C8-F9 -116° | 0.25
4: C1-C2-O3-C4 -179°; C2-O3-C4-C5 180°; C6-C7-C8-F9 -110° | 0.47
5: C1-C2-O3-C4 -79°; C2-O3-C4-C5 -4°; C6-C7-C8-F9 -118° | 1.16

C=CC[C@H](O)[C@@H](O)Cc1ccccc1:

1: C1-C2-C3-C4 105°; C2-C3-C4-O5 -63°; C3-C4-O5-H21 52°; C3-C4-C6-O7 175°; C4-C6-O7-H23 -43°; hydrogen bond O7-H···O5 2.13 Å | 0.00
2: C1-C2-C3-C4 -116°; C2-C3-C4-O5 -170°; C3-C4-O5-H21 -76°; C3-C4-C6-O7 67°; C4-C6-O7-H23 171°; hydrogen bond O5-H···O7 2.22 Å | 0.11
3: C1-C2-C3-C4 -124°; C2-C3-C4-O5 -60°; C3-C4-O5-H21 -76°; C3-C4-C6-O7 67°; C4-C6-O7-H23 169°; hydrogen bond O5-H···O7 2.22 Å | 0.44
4: C1-C2-C3-C4 126°; C2-C3-C4-O5 68°; C3-C4-O5-H21 -162°; C3-C4-C6-O7 172°; C4-C6-O7-H23 74°; hydrogen bond O5-H···O7 2.15 Å | 0.63
5: C1-C2-C3-C4 107°; C2-C3-C4-O5 -65°; C3-C4-O5-H21 45°; C3-C4-C6-O7 -66°; C4-C6-O7-H23 180° | 0.74